A relaxed molecule, calculated positions (nm). Atoms in the order of the SMILES, hydrogens last

{"atoms": ["C", "C", "C", "C", "O", "C", "C", "C", "O", "C", "C", "C", "C", "F", "C", "C", "H", "H", "H", "H", "H", "H", "H", "H", "H", "H", "H"],
 "positions": [[0.5255, -0.1352, 0.1181], [0.4542, -0.0437, 0.0855], [0.3653, 0.0661, 0.049], [0.2266, 0.0529, 0.11], [0.1718, 0.1479, 0.1606], [0.1607, -0.0832, 0.1033], [0.0103, -0.0701, 0.091], [-0.0271, -0.0041, -0.0402], [0.0593, 0.0303, -0.1186], [-0.1711, 0.0173, -0.0713], [-0.2048, 0.0754, -0.1938], [-0.3374, 0.0977, -0.2273], [-0.4354, 0.061, -0.1364], [-0.5637, 0.0822, -0.1682], [-0.4059, 0.0035, -0.0142], [-0.2724, -0.0183, 0.0179], [0.5895, -0.2151, 0.1462], [0.3508, 0.0672, -0.0594], [0.4067, 0.1621, 0.079], [0.2024, -0.1399, 0.0203], [0.1871, -0.1365, 0.195], [-0.0382, -0.1677, 0.0968], [-0.0293, -0.0095, 0.1727], [-0.1253, 0.1027, -0.2616], [-0.3658, 0.1425, -0.3213], [-0.4858, -0.0231, 0.0533], [-0.2482, -0.0628, 0.1133]]}

SMILES: C#CCC(=O)CCC(=O)c1ccc(F)cc1